Effects of one substituent, calculated (gas phase, 298.15 K, ±0.02 eV)

**Bond dissociation enthalpy**

substituent: molecule, product, bond dissociation enthalpy (eV)
cyano: N#CCOC(=O)c1cccc(S)c1, N#CCOC(=O)c1cc[c]c(S)c1 + [H], 4.912
methoxy: COCOC(=O)c1cccc(S)c1, COCOC(=O)c1cc[c]c(S)c1 + [H], 4.920
acetamido: CC(=O)NCOC(=O)c1cccc(S)c1, CC(=O)NCOC(=O)c1cc[c]c(S)c1 + [H], 4.920
amino: NCOC(=O)c1cccc(S)c1, NCOC(=O)c1cc[c]c(S)c1 + [H], 4.903
formyl: O=CCOC(=O)c1cccc(S)c1, O=CCOC(=O)c1cc[c]c(S)c1 + [H], 4.905
aminomethyl: NCCOC(=O)c1cccc(S)c1, NCCOC(=O)c1cc[c]c(S)c1 + [H], 4.921
methylthio: CSCOC(=O)c1cccc(S)c1, CSCOC(=O)c1cc[c]c(S)c1 + [H], 4.921
methyl: CCOC(=O)c1cccc(S)c1, CCOC(=O)c1cc[c]c(S)c1 + [H], 4.907
methoxycarbonyl: COC(=O)COC(=O)c1cccc(S)c1, COC(=O)COC(=O)c1cc[c]c(S)c1 + [H], 4.921
benzyl: O=C(OCCc1ccccc1)c1cccc(S)c1, O=C(OCCc1ccccc1)c1cc[c]c(S)c1 + [H], 4.912
carbamoyl: NC(=O)COC(=O)c1cccc(S)c1, NC(=O)COC(=O)c1cc[c]c(S)c1 + [H], 4.912
methylsulfonyl: CS(=O)(=O)COC(=O)c1cccc(S)c1, CS(=O)(=O)COC(=O)c1cc[c]c(S)c1 + [H], 4.927
dimethylamino: CN(C)COC(=O)c1cccc(S)c1, CN(C)COC(=O)c1cc[c]c(S)c1 + [H], 4.897
trifluoromethyl: O=C(OCC(F)(F)F)c1cccc(S)c1, O=C(OCC(F)(F)F)c1cc[c]c(S)c1 + [H], 4.925
chloro: O=C(OCCl)c1cccc(S)c1, O=C(OCCl)c1cc[c]c(S)c1 + [H], 4.909
hydroxy: O=C(OCO)c1cccc(S)c1, O=C(OCO)c1cc[c]c(S)c1 + [H], 4.922
H: COC(=O)c1cccc(S)c1, COC(=O)c1cc[c]c(S)c1 + [H], 4.920
fluoro: O=C(OCF)c1cccc(S)c1, O=C(OCF)c1cc[c]c(S)c1 + [H], 4.907
cyclopropyl: O=C(OCC1CC1)c1cccc(S)c1, O=C(OCC1CC1)c1cc[c]c(S)c1 + [H], 4.919
tert-butyl: CC(C)(C)COC(=O)c1cccc(S)c1, CC(C)(C)COC(=O)c1cc[c]c(S)c1 + [H], 4.903
vinyl: C=CCOC(=O)c1cccc(S)c1, C=CCOC(=O)c1cc[c]c(S)c1 + [H], 4.904
phenyl: O=C(OCc1ccccc1)c1cccc(S)c1, O=C(OCc1ccccc1)c1cc[c]c(S)c1 + [H], 4.919
acetyl: CC(=O)COC(=O)c1cccc(S)c1, CC(=O)COC(=O)c1cc[c]c(S)c1 + [H], 4.920
carboxy: O=C(O)COC(=O)c1cccc(S)c1, O=C(O)COC(=O)c1cc[c]c(S)c1 + [H], 4.921
ethyl: CCCOC(=O)c1cccc(S)c1, CCCOC(=O)c1cc[c]c(S)c1 + [H], 4.920
bromo: O=C(OCBr)c1cccc(S)c1, O=C(OCBr)c1cc[c]c(S)c1 + [H], 4.910
hydroxymethyl: O=C(OCCO)c1cccc(S)c1, O=C(OCCO)c1cc[c]c(S)c1 + [H], 4.898
nitro: O=C(OC[N+](=O)[O-])c1cccc(S)c1, O=C(OC[N+](=O)[O-])c1cc[c]c(S)c1 + [H], 4.927
acetoxy: CC(=O)OCOC(=O)c1cccc(S)c1, CC(=O)OCOC(=O)c1cc[c]c(S)c1 + [H], 4.921
ethynyl: C#CCOC(=O)c1cccc(S)c1, C#CCOC(=O)c1cc[c]c(S)c1 + [H], 4.907
mercapto: O=C(OCS)c1cccc(S)c1, O=C(OCS)c1cc[c]c(S)c1 + [H], 4.922
isopropyl: CC(C)COC(=O)c1cccc(S)c1, CC(C)COC(=O)c1cc[c]c(S)c1 + [H], 4.920

methoxymethyl: COCc1cccc(CC(C)=O)c1, COCc1[c]ccc(CC(C)=O)c1 + [H], 4.897
acetoxy: CC(=O)Cc1cccc(OC(C)=O)c1, CC(=O)Cc1cc[c]c(OC(C)=O)c1 + [H], 4.974
carbamoyl: CC(=O)Cc1cccc(C(N)=O)c1, CC(=O)Cc1cc[c]c(C(N)=O)c1 + [H], 4.823
chloromethyl: CC(=O)Cc1cccc(CCl)c1, CC(=O)Cc1cc[c]c(CCl)c1 + [H], 4.916
dimethoxyphosphoryl: COP(=O)(OC)c1cccc(CC(C)=O)c1, COP(=O)(OC)c1[c]ccc(CC(C)=O)c1 + [H], 4.922
phosphono: CC(=O)Cc1cccc(P(=O)(O)O)c1, CC(=O)Cc1cc[c]c(P(=O)(O)O)c1 + [H], 4.925
bromo: CC(=O)Cc1cccc(Br)c1, CC(=O)Cc1cc[c]c(Br)c1 + [H], 4.956
2-thienyl: CC(=O)Cc1cccc(-c2cccs2)c1, CC(=O)Cc1cc[c]c(-c2cccs2)c1 + [H], 4.898
hydroperoxy: CC(=O)Cc1cccc(OO)c1, CC(=O)Cc1cc[c]c(OO)c1 + [H], 4.980

**Loss of hydrogen bromide**

substituent: molecule, product, reaction enthalpy (eV)
4-(trifluoromethyl)phenyl: CCC(Br)c1ccc(C(F)(F)F)cc1, CC=Cc1ccc(C(F)(F)F)cc1 + Br, 0.597
fluoro: CCC(F)Br, CC=CF + Br, 0.725
acetamido: CCC(Br)NC(C)=O, CC=CNC(C)=O + Br, 0.669
H: CCCBr, C=CC + Br, 0.726
formyl: CCC(Br)C=O, CC=CC=O + Br, 0.506
nitro: CCC(Br)[N+](=O)[O-], CC=C[N+](=O)[O-] + Br, 0.534
4-cyanophenyl: CCC(Br)c1ccc(C#N)cc1, CC=Cc1ccc(C#N)cc1 + Br, 0.584
tert-butyl: CCC(Br)C(C)(C)C, CC=CC(C)(C)C + Br, 0.702
4-fluorophenyl: CCC(Br)c1ccc(F)cc1, CC=Cc1ccc(F)cc1 + Br, 0.618
carbamoyl: CCC(Br)C(N)=O, CC=CC(N)=O + Br, 0.623
trifluoromethoxy: CCC(Br)OC(F)(F)F, CC=COC(F)(F)F + Br, 0.667
vinyl: C=CC(Br)CC, C=CC=CC + Br, 0.554
dimethylphosphino: CCC(Br)P(C)C, CC=CP(C)C + Br, 0.708
4-nitrophenyl: CCC(Br)c1ccc([N+](=O)[O-])cc1, CC=Cc1ccc([N+](=O)[O-])cc1 + Br, 0.580
phenoxy: CCC(Br)Oc1ccccc1, CC=COc1ccccc1 + Br, 0.764